## Calculated bond dissociation enthalpies (gas phase, 298.15 K, from a machine-learned potential, ±2 kJ/mol)

### COC(=O)CO[SiH3]

bond: radicals formed, bond dissociation enthalpy (kJ/mol)
C-O: [CH3] + [O]C(=O)CO[SiH3], 377.7
C-O: C[O] + O=[C]CO[SiH3], 421.7
C-C: CO[C]=O + [CH2]O[SiH3], 375.3
C-O: [CH2]C(=O)OC + [O][SiH3], 380.2
O-Si: COC(=O)C[O] + [SiH3], 479.8
C-H: [CH2]OC(=O)CO[SiH3] + [H], 418.2
C-H: COC(=O)[CH]O[SiH3] + [H], 357.6
Si-H: COC(=O)CO[SiH2] + [H], 392.4

### COC(=O)[SiH2]OCCc1ccccc1

C-O: [CH3] + [O]C(=O)[SiH2]OCCc1ccccc1, 290.6
C-O: C[O] + O=[C][SiH2]OCCc1ccccc1, 390.4
C-Si: CO[C]=O + [SiH2]OCCc1ccccc1, 361.1
O-Si: COC(=O)[SiH2] + [O]CCc1ccccc1, 481.3
C-O: COC(=O)[SiH2][O] + [CH2]Cc1ccccc1, 419.0
C-C: [CH2]O[SiH2]C(=O)OC + [CH2]c1ccccc1, 325.4
C-C: [CH2]CO[SiH2]C(=O)OC + [c]1ccccc1, 438.9
C-H: [CH2]OC(=O)[SiH2]OCCc1ccccc1 + [H], 415.6
Si-H: COC(=O)[SiH]OCCc1ccccc1 + [H], 383.2
C-H: COC(=O)[SiH2]O[CH]Cc1ccccc1 + [H], 405.5
C-H: COC(=O)[SiH2]OC[CH]c1ccccc1 + [H], 379.3
C-H: COC(=O)[SiH2]OCCc1[c]cccc1 + [H], 470.6
C-H: COC(=O)[SiH2]OCCc1c[c]ccc1 + [H], 470.7
C-H: COC(=O)[SiH2]OCCc1cc[c]cc1 + [H], 471.4

### COCCO[SiH2]C1CO1

C-O: [CH3] + [O]CCO[SiH2]C1CO1, 352.0
C-O: C[O] + [CH2]CO[SiH2]C1CO1, 362.6
C-C: [CH2]OC + [CH2]O[SiH2]C1CO1, 355.7
C-O: [CH2]COC + [O][SiH2]C1CO1, 409.4
O-Si: COCC[O] + [SiH2]C1CO1, 486.3
C-Si: COCCO[SiH2] + [CH]1CO1, 380.4
C-H: [CH2]OCCO[SiH2]C1CO1 + [H], 402.9
C-H: CO[CH]CO[SiH2]C1CO1 + [H], 395.5
C-H: COC[CH]O[SiH2]C1CO1 + [H], 399.8
Si-H: COCCO[SiH]C1CO1 + [H], 390.5
C-H: COCCO[SiH2][C]1CO1 + [H], 399.0
C-H: COCCO[SiH2]C1[CH]O1 + [H], 432.9